**Calculated bond dissociation enthalpy by substituent (gas phase, 298.15 K, machine-learned potential, ±2 kJ/mol)**

substituent,molecule,product,bond dissociation enthalpy (kJ/mol)
dimethylamino,CN(C)CC(=O)Nc1cccc(N)c1,CN(C)CC([NH])=O + Nc1c[c]ccc1,481.7
benzyl,Nc1cccc(NC(=O)CCc2ccccc2)c1,Nc1c[c]ccc1 + [NH]C(=O)CCc1ccccc1,467.3
aminomethyl,NCCC(=O)Nc1cccc(N)c1,[NH]C(=O)CCN + Nc1c[c]ccc1,469.8
chloro,Nc1cccc(NC(=O)CCl)c1,Nc1c[c]ccc1 + [NH]C(=O)CCl,475.8
formyl,Nc1cccc(NC(=O)CC=O)c1,Nc1c[c]ccc1 + [NH]C(=O)CC=O,472.6
hydroxy,Nc1cccc(NC(=O)CO)c1,Nc1c[c]ccc1 + [NH]C(=O)CO,466.5
acetamido,CC(=O)NCC(=O)Nc1cccc(N)c1,CC(=O)NCC([NH])=O + Nc1c[c]ccc1,473.4
cyano,N#CCC(=O)Nc1cccc(N)c1,N#CCC([NH])=O + Nc1c[c]ccc1,476.3
vinyl,C=CCC(=O)Nc1cccc(N)c1,C=CCC([NH])=O + Nc1c[c]ccc1,469.8
phenyl,Nc1cccc(NC(=O)Cc2ccccc2)c1,Nc1c[c]ccc1 + [NH]C(=O)Cc1ccccc1,468.9
trifluoromethyl,Nc1cccc(NC(=O)CC(F)(F)F)c1,Nc1c[c]ccc1 + [NH]C(=O)CC(F)(F)F,468.8
carboxy,Nc1cccc(NC(=O)CC(=O)O)c1,Nc1c[c]ccc1 + [NH]C(=O)CC(=O)O,473.8